Bond dissociation enthalpies of COc1csc(C(=O)O)n1 (computed, gas phase, 298.15 K, ±0.5 kcal/mol):

bond	radicals formed	bond dissociation enthalpy (kcal/mol)
C-H	COc1[c]sc(C(=O)O)n1 + hydrogen atom, [H]	119.6
O-H	COc1csc(C([O])=O)n1 + hydrogen atom, [H]	111.7
C-O	COc1csc([C]=O)n1 + hydroxyl radical, [OH]	109.5
C-O	methoxy radical, C[O] + O=C(O)c1n[c]cs1	105.7
C-C	COc1cs[c]n1 + O=[C]O	104.9
C-H	[CH2]Oc1csc(C(=O)O)n1 + hydrogen atom, [H]	98.9
C-O	methyl radical, [CH3] + [O]c1csc(C(=O)O)n1	63.7